Calculated positions (pm), relaxed molecules. Atoms in no particular order

Positions:
H1 -278.4 -58.5 -37.7
N2 214.5 -219.8 -179.4
H3 91.7 252.4 74.8
H4 239.1 -116.5 149.5
C5 -65.0 106.1 49.0
C6 -6.1 18.7 -61.2
C7 73.0 -96.1 3.7
H8 -129.7 182.2 4.9
H9 -262.1 -174.1 -150.1
C10 152.5 -166.2 -97.9
H11 218.4 100.3 250.6
H12 -157.3 50.7 -208.9
H13 -126.9 44.0 114.2
N14 -210.6 -116.4 -85.3
C15 162.3 -48.1 115.6
C16 149.8 72.2 171.6
C17 -112.6 -34.5 -156.5
H18 0.5 -168.5 42.0
H19 64.0 79.3 -119.6
H20 2.7 217.9 221.0
H21 -64.9 -97.1 -231.9
C22 44.9 171.6 131.7

Bonds of each atom but hydrogen, with their lengths:
N2: C10 115.6
C5: C6 152.5, H8 109.2, H13 109.3, C22 152.3
C6: C5 152.5, C7 153.8, C17 152.5, H19 109.5
C7: C6 153.8, C10 146.8, C15 151.0, H18 109.4
C10: N2 115.6, C7 146.8
N14: H1 101.1, H9 100.9, C17 146.2
C15: H4 108.3, C7 151.0, C16 133.3
C16: H11 108.3, C15 133.3, C22 149.9
C17: C6 152.5, H12 109.6, N14 146.2, H21 109.0
C22: H3 109.3, C5 152.3, C16 149.9, H20 109.1

Double bond: C15=C16
Triple bond: N2#C10

SMILES: N#C[C@H]1C=CCC[C@@H]1CN

Atoms in the order of the SMILES: N2, C10, C7, C15, C16, C22, C5, C6, C17, N14

Positions:
C1 -113.6 27.3 132.1
C2 -121.6 171.3 158.5
H3 -129.8 394.3 198.3
H4 -106.0 -215.7 -165.0
H5 -204.5 -4.3 81.3
C6 246.7 -64.2 -76.7
C7 9.3 -8.6 53.1
H8 -202.7 -82.0 -101.5
C9 9.7 -66.6 -67.6
H10 259.7 -116.7 18.0
O11 123.2 -97.5 -136.8
C12 -108.6 -108.0 -148.7
H13 -112.3 -24.8 228.1
H14 -103.9 -59.9 -246.3
H15 254.2 43.3 -59.7
H16 102.8 17.7 100.1
C17 -125.8 289.9 179.8
H18 323.4 -95.5 -146.7

Bonds of each atom but hydrogen, with their lengths:
C1: C2 146.6, H5 108.8, C7 150.4, H13 109.2
C2: C1 146.6, C17 120.6
C6: H10 109.1, O11 141.3, H15 109.1, H18 108.5
C7: C1 150.4, C9 133.9, H16 107.9
C9: C7 133.9, O11 136.5, C12 149.3
O11: C6 141.3, C9 136.5
C12: H4 109.0, H8 108.4, C9 149.3, H14 108.9
C17: C2 120.6, H3 106.1

Double bond: C7=C9
Triple bond: C2#C17

C7=C9 E: C1 and O11 on opposite sides

SMILES: C#CC/C=C(\C)OC

Atoms in the order of the SMILES: C17, C2, C1, C7, C9, C12, O11, C6